# Conformers (computed, gas phase, atoms numbered as in the SMILES, hydrogens last, from a machine-learned potential, ±0.4 kJ/mol)

## CCCC(=O)CCOC

| conformer | shape | ΔE (kJ/mol) |
| --- | --- | --- |
| 1 | C1-C2-C3-C4 -71°; C2-C3-C4-O5 -11°; C3-C4-C6-C7 -107°; C4-C6-C7-O8 62°; C6-C7-O8-C9 -176° | 0.00 |
| 2 | C1-C2-C3-C4 -70°; C2-C3-C4-O5 -12°; C3-C4-C6-C7 177°; C4-C6-C7-O8 -180°; C6-C7-O8-C9 -179° | 1.73 |
| 3 | C1-C2-C3-C4 -180°; C2-C3-C4-O5 0°; C3-C4-C6-C7 180°; C4-C6-C7-O8 -180°; C6-C7-O8-C9 180° | 2.01 |
| 4 | C1-C2-C3-C4 71°; C2-C3-C4-O5 13°; C3-C4-C6-C7 -41°; C4-C6-C7-O8 -58°; C6-C7-O8-C9 179° | 4.39 |
| 5 | C1-C2-C3-C4 -179°; C2-C3-C4-O5 91°; C3-C4-C6-C7 173°; C4-C6-C7-O8 -179°; C6-C7-O8-C9 -178° | 4.90 |

## CC(=O)C[C@@H](N)C(=O)NCC#N

| conformer | shape | ΔE (kJ/mol) |
| --- | --- | --- |
| 1 | C1-C2-C4-C5 -163°; C2-C4-C5-N6 -66°; C4-C5-N6-H19 44°; C4-C5-C7-O8 32°; C5-C7-N9-C10 -180°; hydrogen bond N6-H···O3 2.23 Å | 0.00 |
| 2 | C1-C2-C4-C5 179°; C2-C4-C5-N6 67°; C4-C5-N6-H19 45°; C4-C5-C7-O8 34°; C5-C7-N9-C10 178° | 2.98 |
| 3 | C1-C2-C4-C5 166°; C2-C4-C5-N6 164°; C4-C5-N6-H19 76°; C4-C5-C7-O8 -91°; C5-C7-N9-C10 -160°; hydrogen bond N9-H···O3 2.03 Å | 3.29 |
| 4 | C1-C2-C4-C5 172°; C2-C4-C5-N6 68°; C4-C5-N6-H19 -168°; C4-C5-C7-O8 72°; C5-C7-N9-C10 172°; hydrogen bond N6-H···O3 2.23 Å | 4.49 |
| 5 | C1-C2-C4-C5 137°; C2-C4-C5-N6 165°; C4-C5-N6-H19 45°; C4-C5-C7-O8 23°; C5-C7-N9-C10 177° | 7.64 |

## Cc1c(Br)ccc2c(S(N)(=O)=O)cnnc12

| conformer | shape | ΔE (kJ/mol) |
| --- | --- | --- |
| 1 | C7-C8-S9-N10 -67°; C8-S9-N10-H22 128° | 0.00 |
| 2 | C7-C8-S9-N10 70°; C8-S9-N10-H22 -67° | 0.92 |
| 3 | C7-C8-S9-N10 180°; C8-S9-N10-H22 -115° | 1.05 |

## N=C(CC1CCC1)OCc1ccc([N+](=O)[O-])cc1

| conformer | shape | ΔE (kJ/mol) |
| --- | --- | --- |
| 1 | N1-C2-C3-C4 117°; C2-C3-C4-C5 -171°; N1-C2-O8-C9 2°; C2-O8-C9-C10 82°; O8-C9-C10-C11 -109° | 0.00 |
| 2 | N1-C2-C3-C4 109°; C2-C3-C4-C5 -172°; N1-C2-O8-C9 2°; C2-O8-C9-C10 79°; O8-C9-C10-C11 60° | 0.02 |
| 3 | N1-C2-C3-C4 -3°; C2-C3-C4-C5 -174°; N1-C2-O8-C9 0°; C2-O8-C9-C10 -179°; O8-C9-C10-C11 -161° | 0.08 |
| 4 | N1-C2-C3-C4 110°; C2-C3-C4-C5 72°; N1-C2-O8-C9 0°; C2-O8-C9-C10 -179°; O8-C9-C10-C11 19° | 0.36 |
| 5 | N1-C2-C3-C4 -109°; C2-C3-C4-C5 169°; N1-C2-O8-C9 1°; C2-O8-C9-C10 -178°; O8-C9-C10-C11 -90° | 4.97 |

## CS(=O)(=O)/C=N\OC(=O)CC=O

| conformer | shape | ΔE (kJ/mol) |
| --- | --- | --- |
| 1 | C1-S2-C5-N6 64°; C5-N6-O7-C8 -169°; N6-O7-C8-O9 6°; O7-C8-C10-C11 -72°; C8-C10-C11-O12 4° | 0.00 |
| 2 | C1-S2-C5-N6 47°; C5-N6-O7-C8 -164°; N6-O7-C8-O9 -180°; O7-C8-C10-C11 72°; C8-C10-C11-O12 -2° | 2.40 |
| 3 | C1-S2-C5-N6 62°; C5-N6-O7-C8 172°; N6-O7-C8-O9 0°; O7-C8-C10-C11 -170°; C8-C10-C11-O12 139° | 7.61 |
| 4 | C1-S2-C5-N6 -53°; C5-N6-O7-C8 -177°; N6-O7-C8-O9 -177°; O7-C8-C10-C11 178°; C8-C10-C11-O12 131° | 7.69 |
| 5 | C1-S2-C5-N6 46°; C5-N6-O7-C8 176°; N6-O7-C8-O9 178°; O7-C8-C10-C11 -72°; C8-C10-C11-O12 -2° | 8.08 |

## CO[C@@H]1[C@@H]2CCCS[C@@H]2CO[C@H]1Sc1cscn1

| conformer | shape | ΔE (kJ/mol) |
| --- | --- | --- |
| 1 | C1-O2-C3-C4 -125°; O11-C12-S13-C14 58°; C12-S13-C14-C15 -78°; O2 on C3 equatorial; C5 on C4 axial; S8 on C9 equatorial; S13 on C12 equatorial; C3 on C4 equatorial; C10 on C9 axial | 0.00 |
| 2 | C1-O2-C3-C4 -69°; O11-C12-S13-C14 -63°; C12-S13-C14-C15 140°; O2 on C3 equatorial; C5 on C4 axial; S8 on C9 equatorial; S13 on C12 equatorial; C3 on C4 equatorial; C10 on C9 axial | 0.38 |
| 3 | C1-O2-C3-C4 -92°; O11-C12-S13-C14 60°; C12-S13-C14-C15 -90°; O2 on C3 equatorial; C5 on C4 axial; S8 on C9 equatorial; S13 on C12 equatorial; C3 on C4 equatorial; C10 on C9 axial | 0.91 |
| 4 | C1-O2-C3-C4 -75°; O11-C12-S13-C14 -155°; C12-S13-C14-C15 -139°; O2 on C3 equatorial; C5 on C4 axial; S8 on C9 equatorial; S13 on C12 equatorial; C3 on C4 equatorial; C10 on C9 axial | 4.84 |
| 5 | C1-O2-C3-C4 -132°; O11-C12-S13-C14 -72°; C12-S13-C14-C15 68°; O2 on C3 equatorial; C5 on C4 axial; S8 on C9 equatorial; S13 on C12 equatorial; C3 on C4 equatorial; C10 on C9 axial | 6.63 |